Computed tautomers (isolated molecules, 298.15 K, from a machine-learned potential, ±2 kJ/mol)

tautomer A,tautomer B,ΔH (A to B) (kJ/mol),ΔG (A to B) (kJ/mol),B at equilibrium (%)
CC(=O)NC1CCCC1=[N+]([O-])O,CC(=O)NC1CCCC1[N+](=O)[O-],-40.6,-41.1,>99
C=C(O)NC1CCCC1=[N+]([O-])O,CC(=O)NC1CCCC1[N+](=O)[O-],-144.1,-150.1,>99
C=C(O)NC1CCCC1[N+](=O)[O-],CC(=O)NC1CCCC1[N+](=O)[O-],-101.2,-104.6,>99
CC(O)=NC1CCCC1[N+](=O)[O-],CC(=O)NC1CCCC1[N+](=O)[O-],-46.2,-52.2,>99
COC(C)(C=C(O)O)OC,COC(C)(CC(=O)O)OC,-80.7,-78.6,>99
OC1=C(Cc2ccccc2)CCO1,O=C1OCCC1Cc1ccccc1,-100.7,-95.9,>99
CC(O)=CCCC(C)(C)C,CC(=O)CCCC(C)(C)C,-45.1,-46.5,>99
C=C(O)CCCC(C)(C)C,CC(=O)CCCC(C)(C)C,-49.5,-52.5,>99